Conformers of O=[N+]([O-])/C=C(/O)CCCl (computed, isolated molecules, atoms numbered as in the SMILES, hydrogens last, ±0.1 kcal/mol)

| conformer | shape | relative energy (kcal/mol) |
| --- | --- | --- |
| 1 | O1-N2-C4-C5 -15°; C4-C5-O6-H11 -162°; C4-C5-C7-C8 92°; C5-C7-C8-Cl9 64° | 0.00 |
| 2 | O1-N2-C4-C5 4°; C4-C5-O6-H11 3°; C4-C5-C7-C8 -77°; C5-C7-C8-Cl9 -59° | 0.88 |
| 3 | O1-N2-C4-C5 -170°; C4-C5-O6-H11 2°; C4-C5-C7-C8 -88°; C5-C7-C8-Cl9 -174° | 1.03 |
| 4 | O1-N2-C4-C5 -9°; C4-C5-O6-H11 2°; C4-C5-C7-C8 -123°; C5-C7-C8-Cl9 63° | 1.50 |
| 5 | O1-N2-C4-C5 -170°; C4-C5-O6-H11 -174°; C4-C5-C7-C8 -86°; C5-C7-C8-Cl9 -173° | 1.98 |

15
O=[N+]([O-])/C=C(/O)CCCl conformer 1, 0.00 kcal/mol
O -0.696 1.099 1.849
N -1.650 0.395 1.518
O -2.714 0.354 2.123
C -1.544 -0.461 0.376
C -0.579 -0.359 -0.554
O -0.663 -1.239 -1.575
C 0.538 0.638 -0.615
C 1.808 0.150 0.057
Cl 2.468 -1.287 -0.790
H -2.339 -1.182 0.307
H 0.192 -1.287 -2.014
H 0.740 0.854 -1.666
H 0.236 1.558 -0.122
H 2.581 0.909 0.021
H 1.622 -0.142 1.085

15
O=[N+]([O-])/C=C(/O)CCCl conformer 2, 0.88 kcal/mol
O 0.107 -1.399 1.659
N -0.626 -0.467 1.980
O -1.072 -0.297 3.109
C -1.014 0.505 1.005
C -0.696 0.447 -0.302
O -1.141 1.400 -1.143
C 0.120 -0.578 -1.024
C 1.616 -0.420 -0.805
Cl 2.197 1.180 -1.344
H -1.623 1.287 1.430
H -1.630 2.073 -0.657
H -0.158 -1.573 -0.685
H -0.109 -0.477 -2.083
H 1.873 -0.518 0.243
H 2.156 -1.162 -1.384

15
O=[N+]([O-])/C=C(/O)CCCl conformer 3, 1.03 kcal/mol
O -2.620 -0.217 2.094
N -1.733 0.110 1.314
O -1.676 1.194 0.742
C -0.722 -0.879 1.074
C 0.425 -0.645 0.413
O 1.308 -1.649 0.220
C 0.914 0.625 -0.203
C 0.400 0.750 -1.630
Cl 1.125 2.175 -2.414
H -0.971 -1.830 1.514
H 0.964 -2.472 0.583
H 2.002 0.581 -0.212
H 0.588 1.484 0.374
H 0.674 -0.115 -2.226
H -0.676 0.888 -1.642

15
O=[N+]([O-])/C=C(/O)CCCl conformer 4, 1.50 kcal/mol
O -1.407 1.264 -1.652
N -2.098 0.632 -0.862
O -3.296 0.415 -1.014
C -1.535 0.096 0.347
C -0.231 0.061 0.666
O 0.154 -0.495 1.838
C 0.953 0.546 -0.101
C 1.955 -0.571 -0.344
Cl 1.237 -1.866 -1.341
H -2.299 -0.321 0.983
H -0.609 -0.839 2.311
H 1.445 1.309 0.508
H 0.637 0.993 -1.034
H 2.814 -0.193 -0.887
H 2.279 -1.031 0.582